Computed conformers (gas phase, atoms numbered as in the SMILES, hydrogens last, ±0.4 kJ/mol)

F[C@@H]1C[C@H]2CC[C@H]2C1:

conformer: shape | relative energy (kJ/mol)
- 1: differs in other angles | 0.00
- 2: differs in other angles | 2.31

F[C@H]1C[C@H]2CC[C@H]2C1:

- 1: differs in other angles | 0.00
- 2: differs in other angles | 11.79

CC(=O)N(C(=O)CCO)[C@@]1(F)SCO[C@@]1(Cl)/C=C/C(F)F:

- 1: C1-C2-N4-C5 173°; C2-N4-C5-O6 109°; N4-C5-C7-C8 161°; C5-C7-C8-O9 66°; C7-C8-O9-H29 -63°; hydrogen bond O9-H···O6 2.16 Å | 0.00
- 2: C1-C2-N4-C5 65°; C2-N4-C5-O6 -11°; N4-C5-C7-C8 -172°; C5-C7-C8-O9 -66°; C7-C8-O9-H29 67°; hydrogen bond O9-H···O6 2.12 Å | 6.95
- 3: C1-C2-N4-C5 12°; C2-N4-C5-O6 -60°; N4-C5-C7-C8 172°; C5-C7-C8-O9 66°; C7-C8-O9-H29 -67°; hydrogen bond O9-H···O6 2.17 Å | 10.51
- 4: C1-C2-N4-C5 -74°; C2-N4-C5-O6 0°; N4-C5-C7-C8 163°; C5-C7-C8-O9 -179°; C7-C8-O9-H29 177° | 10.75
- 5: C1-C2-N4-C5 19°; C2-N4-C5-O6 93°; N4-C5-C7-C8 -24°; C5-C7-C8-O9 81°; C7-C8-O9-H29 -163° | 14.97

CC(=O)N(C(=O)CCO)[C@@]1(F)SCO[C@@]1(Cl)/C=C\C(F)F:

- 1: C1-C2-N4-C5 120°; C2-N4-C5-O6 -169°; N4-C5-C7-C8 -175°; C5-C7-C8-O9 64°; C7-C8-O9-H29 -71°; hydrogen bond O9-H···O6 2.21 Å | 0.00
- 2: C1-C2-N4-C5 122°; C2-N4-C5-O6 -172°; N4-C5-C7-C8 -162°; C5-C7-C8-O9 73°; C7-C8-O9-H29 -158° | 10.26
- 3: C1-C2-N4-C5 122°; C2-N4-C5-O6 -167°; N4-C5-C7-C8 -176°; C5-C7-C8-O9 176°; C7-C8-O9-H29 73° | 12.66
- 4: C1-C2-N4-C5 81°; C2-N4-C5-O6 -6°; N4-C5-C7-C8 -151°; C5-C7-C8-O9 68°; C7-C8-O9-H29 69° | 13.78
- 5: C1-C2-N4-C5 124°; C2-N4-C5-O6 -164°; N4-C5-C7-C8 -177°; C5-C7-C8-O9 -176°; C7-C8-O9-H29 -69° | 14.87

CC(=O)N(C(=O)CCO)[C@@]1(F)SCO[C@]1(Cl)/C=C/C(F)F:

- 1: C1-C2-N4-C5 78°; C2-N4-C5-O6 3°; N4-C5-C7-C8 -174°; C5-C7-C8-O9 63°; C7-C8-O9-H29 -70°; hydrogen bond O9-H···O6 2.21 Å | 0.00
- 2: C1-C2-N4-C5 -65°; C2-N4-C5-O6 6°; N4-C5-C7-C8 169°; C5-C7-C8-O9 67°; C7-C8-O9-H29 -67°; hydrogen bond O9-H···O6 2.11 Å | 2.54
- 3: C1-C2-N4-C5 66°; C2-N4-C5-O6 8°; N4-C5-C7-C8 133°; C5-C7-C8-O9 -60°; C7-C8-O9-H29 -85° | 7.59
- 4: C1-C2-N4-C5 -11°; C2-N4-C5-O6 -122°; N4-C5-C7-C8 132°; C5-C7-C8-O9 72°; C7-C8-O9-H29 -59°; hydrogen bond O9-H···O6 2.11 Å | 13.79
- 5: C1-C2-N4-C5 -54°; C2-N4-C5-O6 -6°; N4-C5-C7-C8 179°; C5-C7-C8-O9 -64°; C7-C8-O9-H29 70°; hydrogen bond O9-H···O6 2.20 Å | 14.32

CC(=O)N(C(=O)CCO)[C@@]1(F)SCO[C@]1(Cl)/C=C\C(F)F:

- 1: C1-C2-N4-C5 -115°; C2-N4-C5-O6 172°; N4-C5-C7-C8 175°; C5-C7-C8-O9 -63°; C7-C8-O9-H29 71°; hydrogen bond O9-H···O6 2.21 Å | 0.00
- 2: C1-C2-N4-C5 -6°; C2-N4-C5-O6 52°; N4-C5-C7-C8 107°; C5-C7-C8-O9 67°; C7-C8-O9-H29 -42°; hydrogen bond O9-H···O6 2.06 Å | 16.92
- 3: C1-C2-N4-C5 74°; C2-N4-C5-O6 -1°; N4-C5-C7-C8 -178°; C5-C7-C8-O9 63°; C7-C8-O9-H29 -70°; hydrogen bond O9-H···O6 2.19 Å | 18.34
- 4: C1-C2-N4-C5 -135°; C2-N4-C5-O6 -176°; N4-C5-C7-C8 163°; C5-C7-C8-O9 -62°; C7-C8-O9-H29 71°; hydrogen bond O9-H···O6 2.24 Å | 18.85
- 5: C1-C2-N4-C5 12°; C2-N4-C5-O6 41°; N4-C5-C7-C8 127°; C5-C7-C8-O9 -63°; C7-C8-O9-H29 175° | 22.78